# Heats of reaction (calculated, gas phase, 298.15 K, from a machine-learned potential, ±3 kJ/mol)

reaction,ΔH (kJ/mol)
O=[N+]([O-])C1CCC(C2CCC2)C1 + hydrogen ([H][H]) = CCCCC1CCC([N+](=O)[O-])C1,-140.1
O=[N+]([O-])C1CCC(C2CCC2)C1 + 3 hydrogen ([H][H]) = NC1CCC(C2CCC2)C1 + 2 water (O),-424.9
O=[N+]([O-])C1CCC(C2CCC2)C1 + hydrogen ([H][H]) = CCC(C)C1CCC([N+](=O)[O-])C1,-142.8
O=[N+]([O-])C1CCC(C2CCC2)C1 + chlorine (ClCl) = O=[N+]([O-])C1CCC(Cl)(C2CCC2)C1 + hydrogen chloride (Cl),-140.1
O=[N+]([O-])C1CCC(C2CCC2)C1 + chlorine (ClCl) = O=[N+]([O-])C1CCC(C2CCC2)C1Cl + hydrogen chloride (Cl),-121.4
O=[N+]([O-])C1CCC(S)C1 + 3 hydrogen ([H][H]) = NC1CCC(S)C1 + 2 water (O),-430.2
O=[N+]([O-])C1CCC(S)C1 + chlorine (ClCl) = O=[N+]([O-])C1CC(S)CC1Cl + hydrogen chloride (Cl),-120.9
O=[N+]([O-])C1CCC(S)C1 + chlorine (ClCl) = O=[N+]([O-])C1CCC(S)C1Cl + hydrogen chloride (Cl),-118.8